# Reaction enthalpies from bond strengths (computed, isolated molecules, 298.15 K, bond dissociation enthalpies in kcal/mol, from a machine-learned potential, ±0.5 kcal/mol)

N#CCCCP(=O)(O)O + Cl → O=P(O)(O)CCl + CCC#N: ΔH 11.3 kcal/mol
  broken: C-C in N#CCCCP(=O)(O)O 91.2, Cl-H in Cl 103.0
  formed: C-Cl in O=P(O)(O)CCl 80.0, C-H in CCC#N 102.9

N#Cc1ccc(CCCCl)cc1 + CCl → CCCl + N#Cc1ccc(CCCl)cc1: ΔH -0.5 kcal/mol
  broken: C-C in N#Cc1ccc(CCCCl)cc1 89.8, C-Cl in CCl 83.6
  formed: C-C in CCCl 89.2, C-Cl in N#Cc1ccc(CCCl)cc1 84.7